Acidities, calculated (isolated molecules, 298.15 K, ±0.5 kcal/mol)

N#Cc1cc(O)[nH]n1

ion formed	atom	deprotonation enthalpy (kcal/mol)
N#Cc1cc([O-])[nH]n1	O	324.3
N#Cc1cc(O)[n-]n1	N	329.7

c1ncc2c(n1)CNCC2

ion formed	atom	deprotonation enthalpy (kcal/mol)
c1ncc2c(n1)C[N-]CC2	N	378.2

CCC1CC(C#N)CO1

ion formed	atom	deprotonation enthalpy (kcal/mol)
CCC1C[C-](C#N)CO1	C	367.9